## Heats of reaction, calculated (isolated molecules, 298.15 K, from a machine-learned potential, ±3 kJ/mol)

reaction: type, ΔH (kJ/mol), Gibbs energy of reaction (kJ/mol)
C=CC1CCCC(C(=O)OC)N1 + C = C=C + COC(=O)C1CCCC(C)N1: exchange of groups with methane, 18, 15
C=CC1CCCC(C(=O)OC)N1 + O = COC(=O)C1CCCC(CCO)N1: addition of water to the C=C bond, -43, 5